Reaction enthalpies from bond strengths (computed, gas phase, 298.15 K, bond dissociation enthalpies in kJ/mol, ±2 kJ/mol)

CSCCCP(C)(C)=O + ClCl -> CP(C)(=O)CCl + CSCCCl
Broken: C-C in CSCCCP(C)(C)=O 374, Cl-Cl in ClCl 242
Formed: C-Cl in CP(C)(=O)CCl 347, C-Cl in CSCCCl 351
ΔH = 616 - 698 = -82 kJ/mol

ClCCCCC1CO1 + CCl -> CCCCCCl + ClC1CO1
Broken: C-C in ClCCCCC1CO1 402, C-Cl in CCl 350
Formed: C-C in CCCCCCl 374, C-Cl in ClC1CO1 373
ΔH = 752 - 747 = 5 kJ/mol

FCCCC(F)(F)F + ClCl -> Cl + FC(Cl)CCC(F)(F)F
Broken: H-C in FCCCC(F)(F)F 418, Cl-Cl in ClCl 242
Formed: H-Cl in Cl 431, C-Cl in FC(Cl)CCC(F)(F)F 358
ΔH = 660 - 789 = -129 kJ/mol

FCCCCCCl + O -> OC(CF)CCCCl + [H][H]
Broken: C-H in FCCCCCCl 418, O-H in O 496
Formed: C-O in OC(CF)CCCCl 408, H-H in [H][H] 435
ΔH = 914 - 843 = 71 kJ/mol

FCCCCS + F -> FCCCF + CS
Broken: C-C in FCCCCS 349, F-H in F 570
Formed: C-F in FCCCF 474, C-H in CS 397
ΔH = 919 - 871 = 48 kJ/mol

N#CCCCC(F)(F)F + OO -> OC(F)(F)F + N#CCCCO
Broken: C-C in N#CCCCC(F)(F)F 422, O-O in OO 210
Formed: C-O in OC(F)(F)F 480, C-O in N#CCCCO 399
ΔH = 632 - 879 = -247 kJ/mol

N#CCCCC1CC1 + S -> SCC1CC1 + CCC#N
Broken: C-C in N#CCCCC1CC1 371, S-H in S 380
Formed: C-S in SCC1CC1 303, C-H in CCC#N 430
ΔH = 751 - 733 = 18 kJ/mol